## Electron affinities of radicals (computed, gas phase, 298.15 K, ±2 kJ/mol)

radical: anion; electron affinity (kJ/mol)
- COC[C](C)S(C)(=O)=O: COC[C-](C)S(C)(=O)=O; 201
- [CH2]S(=O)(=O)C(C)COC: [CH2-]S(=O)(=O)C(C)COC; 219
- [NH]C(=O)C=CC=O: [NH-]C(=O)C=CC=O; 334
- [O]C(=O)NOC(F)(F)F: O=C([O-])NOC(F)(F)F; 411
- O=C(O)[N]OC(F)(F)F: O=C(O)[N-]OC(F)(F)F; 319
- [CH2]C(=O)OCN=CCF: [CH2-]C(=O)OCN=CCF; 197
- C=NC(=O)[CH]C#N: C=NC(=O)[CH-]C#N; 297
- COC(=O)[C](N)CCF: COC(=O)[C-](N)CCF; 110
- COC(=O)C([NH])CCF: COC(=O)C([NH-])CCF; 143
- [CH2]C(=O)Nc1cnns1: [CH2-]C(=O)Nc1cnns1; 249
- CC(=O)[N]c1cnns1: CC(=O)[N-]c1cnns1; 330
- CC[N]S(=O)(=O)CF: CC[N-]S(=O)(=O)CF; 308
- CCNS(=O)(=O)[CH]F: CCNS(=O)(=O)[CH-]F; 198